## Isomers, computed (gas phase, 298.15 K)

### C7H15NO3S (±0.02 eV)

| isomer | relative enthalpy (eV) |
| --- | --- |
| CC(=O)NCC[C@@H](C)S(C)(=O)=O | 0.000 |
| CC(C)CC(=O)NCS(C)(=O)=O | 0.084 |
| CS(=O)(=O)[C@@H]1CCN[C@H]1CCO | 0.905 |
| CN(/C=C/S(C)(=O)=O)CCCO | 1.606 |
| CS(=O)(=O)[C@@H]1CNCCCOC1 | 1.662 |
| CC(C)(C)C/C(=N\O)S(C)(=O)=O | 2.229 |

### C10H9NO3 (±0.03 eV)

| isomer | relative enthalpy (eV) |
| --- | --- |
| NC(=O)CC(=O)c1cccc(C=O)c1 | 0.000 |
| NC(=O)c1cccc(C(=O)CC=O)c1 | 0.136 |
| O=CCNC(=O)c1cccc(C=O)c1 | 0.482 |
| N#Cc1cccc(C(=O)OCCO)c1 | 0.549 |
| O=CC(C=O)NC(=O)c1ccccc1 | 0.648 |
| N#CCOC(=O)c1cccc(CO)c1 | 0.826 |
| COCOC(=O)c1cccc(C#N)c1 | 0.849 |
| COc1cccc(C(=O)OCC#N)c1 | 1.067 |
| O=Cc1cccc(/C=C/C[N+](=O)[O-])c1 | 3.718 |
| C=CCC(=O)c1cccc([N+](=O)[O-])c1 | 3.738 |
| C=Cc1cccc(C(=O)C[N+](=O)[O-])c1 | 3.739 |
| O=CC/C=C/c1cccc([N+](=O)[O-])c1 | 3.840 |

### C11H14BN7O5 (±0.04 eV)

| isomer | relative enthalpy (eV) |
| --- | --- |
| O=C(O)C[C@@H](CN(B(O)O)C(=O)Nc1ncc[nH]1)c1ccnnn1 | 0.000 |
| O=CN(B(O)O)[C@@H](/C=N/c1onc2c1NCCCC2)c1nnon1 | 4.058 |
| CC(C)OB(O)c1cncnc1/N=C/ONc1nc[nH]c1[N+](=O)[O-] | 5.306 |

### C4H8Cl2OS (±0.008 eV)

| isomer | relative enthalpy (eV) |
| --- | --- |
| C[S@@](=O)C[C@H](Cl)CCl | 0.000 |
| C[S@@](=O)C[C@@H](Cl)CCl | 0.010 |